Molecules in contact, calculated (gas phase, best geometry found, against the relaxed molecules far apart, from a machine-learned potential, ±0.4 kJ/mol)

| pair | interaction energy (kJ/mol) | closest contact |
| --- | --- | --- |
| CC(=O)/C=C/S with C1CCOC1 | -23.6 | H···O 2.29 Å |
| F/C=C/OCBr with S | -0.5 | O···H 2.49 Å |
| CC[C@@H]1C=CC1 with CBr | -11.1 | H···H 2.57 Å |
| COCC(F)F with CO | -25.9 | O···H 2.05 Å |